# Bond dissociation enthalpies (computed, isolated molecules, 298.15 K, some bonds left out, machine-learned potential, ±2 kJ/mol)

## C=CN(C)Cc1ccc(C(F)(F)F)cc1

{"bond": "C-N", "radicals_formed": "vinyl radical ([CH]=C) + C[N]Cc1ccc(C(F)(F)F)cc1", "bond_dissociation_enthalpy_kj_per_mol": 402.2}
{"bond": "C-N", "radicals_formed": "C=C[N]Cc1ccc(C(F)(F)F)cc1 + methyl radical ([CH3])", "bond_dissociation_enthalpy_kj_per_mol": 292.9}
{"bond": "C-N", "radicals_formed": "C=C[N]C + [CH2]c1ccc(C(F)(F)F)cc1", "bond_dissociation_enthalpy_kj_per_mol": 242.6}
{"bond": "C-C", "radicals_formed": "[CH2]N(C)C=C + FC(F)(F)c1cc[c]cc1", "bond_dissociation_enthalpy_kj_per_mol": 392.9}
{"bond": "C-C", "radicals_formed": "C=CN(C)Cc1cc[c]cc1 + F[C](F)F", "bond_dissociation_enthalpy_kj_per_mol": 463.5}
{"bond": "C-F", "radicals_formed": "C=CN(C)Cc1ccc([C](F)F)cc1 + fluorine atom ([F])", "bond_dissociation_enthalpy_kj_per_mol": 499.9}
{"bond": "C-H", "radicals_formed": "[CH]=CN(C)Cc1ccc(C(F)(F)F)cc1 + hydrogen atom ([H])", "bond_dissociation_enthalpy_kj_per_mol": 471.6}
{"bond": "C-H", "radicals_formed": "C=[C]N(C)Cc1ccc(C(F)(F)F)cc1 + hydrogen atom ([H])", "bond_dissociation_enthalpy_kj_per_mol": 447.7}
{"bond": "C-H", "radicals_formed": "[CH2]N(C=C)Cc1ccc(C(F)(F)F)cc1 + hydrogen atom ([H])", "bond_dissociation_enthalpy_kj_per_mol": 381.9}
{"bond": "C-H", "radicals_formed": "C=CN(C)[CH]c1ccc(C(F)(F)F)cc1 + hydrogen atom ([H])", "bond_dissociation_enthalpy_kj_per_mol": 343.9}
{"bond": "C-H", "radicals_formed": "C=CN(C)Cc1[c]cc(C(F)(F)F)cc1 + hydrogen atom ([H])", "bond_dissociation_enthalpy_kj_per_mol": 474.0}
{"bond": "C-H", "radicals_formed": "C=CN(C)Cc1c[c]c(C(F)(F)F)cc1 + hydrogen atom ([H])", "bond_dissociation_enthalpy_kj_per_mol": 477.1}

## C=CN(C)Cc1ccc(C)cc1

{"bond": "C-N", "radicals_formed": "vinyl radical ([CH]=C) + C[N]Cc1ccc(C)cc1", "bond_dissociation_enthalpy_kj_per_mol": 404.4}
{"bond": "C-N", "radicals_formed": "C=C[N]Cc1ccc(C)cc1 + methyl radical ([CH3])", "bond_dissociation_enthalpy_kj_per_mol": 294.6}
{"bond": "C-N", "radicals_formed": "C=C[N]C + [CH2]c1ccc(C)cc1", "bond_dissociation_enthalpy_kj_per_mol": 242.3}
{"bond": "C-C", "radicals_formed": "[CH2]N(C)C=C + Cc1cc[c]cc1", "bond_dissociation_enthalpy_kj_per_mol": 392.0}
{"bond": "C-C", "radicals_formed": "C=CN(C)Cc1cc[c]cc1 + methyl radical ([CH3])", "bond_dissociation_enthalpy_kj_per_mol": 432.2}
{"bond": "C-H", "radicals_formed": "[CH]=CN(C)Cc1ccc(C)cc1 + hydrogen atom ([H])", "bond_dissociation_enthalpy_kj_per_mol": 475.8}
{"bond": "C-H", "radicals_formed": "C=[C]N(C)Cc1ccc(C)cc1 + hydrogen atom ([H])", "bond_dissociation_enthalpy_kj_per_mol": 446.7}
{"bond": "C-H", "radicals_formed": "[CH2]N(C=C)Cc1ccc(C)cc1 + hydrogen atom ([H])", "bond_dissociation_enthalpy_kj_per_mol": 382.3}
{"bond": "C-H", "radicals_formed": "C=CN(C)[CH]c1ccc(C)cc1 + hydrogen atom ([H])", "bond_dissociation_enthalpy_kj_per_mol": 348.5}
{"bond": "C-H", "radicals_formed": "C=CN(C)Cc1[c]cc(C)cc1 + hydrogen atom ([H])", "bond_dissociation_enthalpy_kj_per_mol": 470.7}
{"bond": "C-H", "radicals_formed": "C=CN(C)Cc1c[c]c(C)cc1 + hydrogen atom ([H])", "bond_dissociation_enthalpy_kj_per_mol": 469.9}
{"bond": "C-H", "radicals_formed": "[CH2]c1ccc(CN(C)C=C)cc1 + hydrogen atom ([H])", "bond_dissociation_enthalpy_kj_per_mol": 373.8}

## C=CN(C)Cc1ccc(Cl)cc1

{"bond": "C-N", "radicals_formed": "vinyl radical ([CH]=C) + C[N]Cc1ccc(Cl)cc1", "bond_dissociation_enthalpy_kj_per_mol": 402.1}
{"bond": "C-N", "radicals_formed": "C=C[N]Cc1ccc(Cl)cc1 + methyl radical ([CH3])", "bond_dissociation_enthalpy_kj_per_mol": 292.8}
{"bond": "C-N", "radicals_formed": "C=C[N]C + [CH2]c1ccc(Cl)cc1", "bond_dissociation_enthalpy_kj_per_mol": 241.0}
{"bond": "C-C", "radicals_formed": "[CH2]N(C)C=C + Clc1cc[c]cc1", "bond_dissociation_enthalpy_kj_per_mol": 392.8}
{"bond": "C-Cl", "radicals_formed": "C=CN(C)Cc1cc[c]cc1 + chlorine atom ([Cl])", "bond_dissociation_enthalpy_kj_per_mol": 405.3}
{"bond": "C-H", "radicals_formed": "[CH]=CN(C)Cc1ccc(Cl)cc1 + hydrogen atom ([H])", "bond_dissociation_enthalpy_kj_per_mol": 473.0}
{"bond": "C-H", "radicals_formed": "C=[C]N(C)Cc1ccc(Cl)cc1 + hydrogen atom ([H])", "bond_dissociation_enthalpy_kj_per_mol": 446.3}
{"bond": "C-H", "radicals_formed": "[CH2]N(C=C)Cc1ccc(Cl)cc1 + hydrogen atom ([H])", "bond_dissociation_enthalpy_kj_per_mol": 381.3}
{"bond": "C-H", "radicals_formed": "C=CN(C)[CH]c1ccc(Cl)cc1 + hydrogen atom ([H])", "bond_dissociation_enthalpy_kj_per_mol": 344.4}
{"bond": "C-H", "radicals_formed": "C=CN(C)Cc1[c]cc(Cl)cc1 + hydrogen atom ([H])", "bond_dissociation_enthalpy_kj_per_mol": 471.5}
{"bond": "C-H", "radicals_formed": "C=CN(C)Cc1c[c]c(Cl)cc1 + hydrogen atom ([H])", "bond_dissociation_enthalpy_kj_per_mol": 477.9}

## C=CN(C)Cc1ccccc1

{"bond": "C-N", "radicals_formed": "vinyl radical ([CH]=C) + C[N]Cc1ccccc1", "bond_dissociation_enthalpy_kj_per_mol": 404.0}
{"bond": "C-N", "radicals_formed": "C=C[N]Cc1ccccc1 + methyl radical ([CH3])", "bond_dissociation_enthalpy_kj_per_mol": 294.5}
{"bond": "C-N", "radicals_formed": "C=C[N]C + benzyl radical ([CH2]c1ccccc1)", "bond_dissociation_enthalpy_kj_per_mol": 243.1}
{"bond": "C-C", "radicals_formed": "[CH2]N(C)C=C + phenyl radical ([c]1ccccc1)", "bond_dissociation_enthalpy_kj_per_mol": 390.6}
{"bond": "C-H", "radicals_formed": "[CH]=CN(C)Cc1ccccc1 + hydrogen atom ([H])", "bond_dissociation_enthalpy_kj_per_mol": 473.8}
{"bond": "C-H", "radicals_formed": "C=[C]N(C)Cc1ccccc1 + hydrogen atom ([H])", "bond_dissociation_enthalpy_kj_per_mol": 447.0}
{"bond": "C-H", "radicals_formed": "[CH2]N(C=C)Cc1ccccc1 + hydrogen atom ([H])", "bond_dissociation_enthalpy_kj_per_mol": 383.6}
{"bond": "C-H", "radicals_formed": "C=CN(C)[CH]c1ccccc1 + hydrogen atom ([H])", "bond_dissociation_enthalpy_kj_per_mol": 347.9}
{"bond": "C-H", "radicals_formed": "C=CN(C)Cc1[c]cccc1 + hydrogen atom ([H])", "bond_dissociation_enthalpy_kj_per_mol": 471.5}
{"bond": "C-H", "radicals_formed": "C=CN(C)Cc1c[c]ccc1 + hydrogen atom ([H])", "bond_dissociation_enthalpy_kj_per_mol": 470.5}
{"bond": "C-H", "radicals_formed": "C=CN(C)Cc1cc[c]cc1 + hydrogen atom ([H])", "bond_dissociation_enthalpy_kj_per_mol": 472.2}

## C=CN(C)Cc1ccco1

{"bond": "C-N", "radicals_formed": "vinyl radical ([CH]=C) + C[N]Cc1ccco1", "bond_dissociation_enthalpy_kj_per_mol": 405.3}
{"bond": "C-N", "radicals_formed": "C=C[N]Cc1ccco1 + methyl radical ([CH3])", "bond_dissociation_enthalpy_kj_per_mol": 293.4}
{"bond": "C-N", "radicals_formed": "C=C[N]C + [CH2]c1ccco1", "bond_dissociation_enthalpy_kj_per_mol": 226.1}
{"bond": "C-C", "radicals_formed": "[CH2]N(C)C=C + [c]1ccco1", "bond_dissociation_enthalpy_kj_per_mol": 425.7}
{"bond": "C-H", "radicals_formed": "[CH]=CN(C)Cc1ccco1 + hydrogen atom ([H])", "bond_dissociation_enthalpy_kj_per_mol": 472.5}
{"bond": "C-H", "radicals_formed": "C=[C]N(C)Cc1ccco1 + hydrogen atom ([H])", "bond_dissociation_enthalpy_kj_per_mol": 448.2}
{"bond": "C-H", "radicals_formed": "[CH2]N(C=C)Cc1ccco1 + hydrogen atom ([H])", "bond_dissociation_enthalpy_kj_per_mol": 386.0}
{"bond": "C-H", "radicals_formed": "C=CN(C)[CH]c1ccco1 + hydrogen atom ([H])", "bond_dissociation_enthalpy_kj_per_mol": 338.4}
{"bond": "C-H", "radicals_formed": "C=CN(C)Cc1[c]cco1 + hydrogen atom ([H])", "bond_dissociation_enthalpy_kj_per_mol": 502.0}
{"bond": "C-H", "radicals_formed": "C=CN(C)Cc1c[c]co1 + hydrogen atom ([H])", "bond_dissociation_enthalpy_kj_per_mol": 500.9}
{"bond": "C-H", "radicals_formed": "C=CN(C)Cc1cc[c]o1 + hydrogen atom ([H])", "bond_dissociation_enthalpy_kj_per_mol": 500.9}

## C=CN(C)Cc1cccs1

{"bond": "C-N", "radicals_formed": "vinyl radical ([CH]=C) + C[N]Cc1cccs1", "bond_dissociation_enthalpy_kj_per_mol": 403.3}
{"bond": "C-N", "radicals_formed": "C=C[N]Cc1cccs1 + methyl radical ([CH3])", "bond_dissociation_enthalpy_kj_per_mol": 294.4}
{"bond": "C-N", "radicals_formed": "C=C[N]C + [CH2]c1cccs1", "bond_dissociation_enthalpy_kj_per_mol": 229.9}
{"bond": "C-C", "radicals_formed": "[CH2]N(C)C=C + [c]1cccs1", "bond_dissociation_enthalpy_kj_per_mol": 410.0}
{"bond": "C-H", "radicals_formed": "[CH]=CN(C)Cc1cccs1 + hydrogen atom ([H])", "bond_dissociation_enthalpy_kj_per_mol": 474.5}
{"bond": "C-H", "radicals_formed": "C=[C]N(C)Cc1cccs1 + hydrogen atom ([H])", "bond_dissociation_enthalpy_kj_per_mol": 447.4}
{"bond": "C-H", "radicals_formed": "[CH2]N(C=C)Cc1cccs1 + hydrogen atom ([H])", "bond_dissociation_enthalpy_kj_per_mol": 384.3}
{"bond": "C-H", "radicals_formed": "C=CN(C)[CH]c1cccs1 + hydrogen atom ([H])", "bond_dissociation_enthalpy_kj_per_mol": 337.9}
{"bond": "C-H", "radicals_formed": "C=CN(C)Cc1[c]ccs1 + hydrogen atom ([H])", "bond_dissociation_enthalpy_kj_per_mol": 480.3}
{"bond": "C-H", "radicals_formed": "C=CN(C)Cc1c[c]cs1 + hydrogen atom ([H])", "bond_dissociation_enthalpy_kj_per_mol": 481.7}
{"bond": "C-H", "radicals_formed": "C=CN(C)Cc1cc[c]s1 + hydrogen atom ([H])", "bond_dissociation_enthalpy_kj_per_mol": 491.9}

## CC#CC=CN(C)CNC(C)=O

{"bond": "C-C", "radicals_formed": "methyl radical ([CH3]) + [C]#CC=CN(C)CNC(C)=O", "bond_dissociation_enthalpy_kj_per_mol": 440.8}
{"bond": "C-C", "radicals_formed": "[C]#CC + [CH]=CN(C)CNC(C)=O", "bond_dissociation_enthalpy_kj_per_mol": 588.2}
{"bond": "C-N", "radicals_formed": "[CH]=CC#CC + C[N]CNC(C)=O", "bond_dissociation_enthalpy_kj_per_mol": 424.4}
{"bond": "C-N", "radicals_formed": "CC#CC=C[N]CNC(C)=O + methyl radical ([CH3])", "bond_dissociation_enthalpy_kj_per_mol": 283.8}
{"bond": "C-N", "radicals_formed": "CC#CC=C[N]C + [CH2]NC(C)=O", "bond_dissociation_enthalpy_kj_per_mol": 262.7}
{"bond": "C-N", "radicals_formed": "[CH2]N(C)C=CC#CC + CC([NH])=O", "bond_dissociation_enthalpy_kj_per_mol": 377.5}
{"bond": "C-N", "radicals_formed": "CC#CC=CN(C)C[NH] + acetyl radical (C[C]=O)", "bond_dissociation_enthalpy_kj_per_mol": 414.0}
{"bond": "C-C", "radicals_formed": "CC#CC=CN(C)CN[C]=O + methyl radical ([CH3])", "bond_dissociation_enthalpy_kj_per_mol": 369.4}
{"bond": "C-H", "radicals_formed": "[CH2]C#CC=CN(C)CNC(C)=O + hydrogen atom ([H])", "bond_dissociation_enthalpy_kj_per_mol": 357.8}
{"bond": "C-H", "radicals_formed": "CC#C[C]=CN(C)CNC(C)=O + hydrogen atom ([H])", "bond_dissociation_enthalpy_kj_per_mol": 427.7}
{"bond": "C-H", "radicals_formed": "CC#CC=[C]N(C)CNC(C)=O + hydrogen atom ([H])", "bond_dissociation_enthalpy_kj_per_mol": 443.6}
{"bond": "C-H", "radicals_formed": "[CH2]N(C=CC#CC)CNC(C)=O + hydrogen atom ([H])", "bond_dissociation_enthalpy_kj_per_mol": 385.0}
{"bond": "C-H", "radicals_formed": "CC#CC=CN(C)[CH]NC(C)=O + hydrogen atom ([H])", "bond_dissociation_enthalpy_kj_per_mol": 391.5}
{"bond": "N-H", "radicals_formed": "CC#CC=CN(C)C[N]C(C)=O + hydrogen atom ([H])", "bond_dissociation_enthalpy_kj_per_mol": 456.7}
{"bond": "C-H", "radicals_formed": "[CH2]C(=O)NCN(C)C=CC#CC + hydrogen atom ([H])", "bond_dissociation_enthalpy_kj_per_mol": 411.7}

## CC#CCN(C)C=Cc1ccc(C)cc1

{"bond": "C-C", "radicals_formed": "methyl radical ([CH3]) + [C]#CCN(C)C=Cc1ccc(C)cc1", "bond_dissociation_enthalpy_kj_per_mol": 522.2}
{"bond": "C-C", "radicals_formed": "[C]#CC + [CH2]N(C)C=Cc1ccc(C)cc1", "bond_dissociation_enthalpy_kj_per_mol": 474.1}
{"bond": "C-N", "radicals_formed": "[CH2]C#CC + C[N]C=Cc1ccc(C)cc1", "bond_dissociation_enthalpy_kj_per_mol": 215.8}
{"bond": "C-N", "radicals_formed": "CC#CC[N]C=Cc1ccc(C)cc1 + methyl radical ([CH3])", "bond_dissociation_enthalpy_kj_per_mol": 270.9}
{"bond": "C-N", "radicals_formed": "CC#CC[N]C + [CH]=Cc1ccc(C)cc1", "bond_dissociation_enthalpy_kj_per_mol": 407.1}
{"bond": "C-C", "radicals_formed": "[CH]=CN(C)CC#CC + Cc1cc[c]cc1", "bond_dissociation_enthalpy_kj_per_mol": 496.0}
{"bond": "C-C", "radicals_formed": "CC#CCN(C)C=Cc1cc[c]cc1 + methyl radical ([CH3])", "bond_dissociation_enthalpy_kj_per_mol": 432.1}
{"bond": "C-H", "radicals_formed": "[CH2]C#CCN(C)C=Cc1ccc(C)cc1 + hydrogen atom ([H])", "bond_dissociation_enthalpy_kj_per_mol": 381.0}
{"bond": "C-H", "radicals_formed": "CC#C[CH]N(C)C=Cc1ccc(C)cc1 + hydrogen atom ([H])", "bond_dissociation_enthalpy_kj_per_mol": 331.7}
{"bond": "C-H", "radicals_formed": "[CH2]N(C=Cc1ccc(C)cc1)CC#CC + hydrogen atom ([H])", "bond_dissociation_enthalpy_kj_per_mol": 384.6}
{"bond": "C-H", "radicals_formed": "CC#CCN(C)[C]=Cc1ccc(C)cc1 + hydrogen atom ([H])", "bond_dissociation_enthalpy_kj_per_mol": 446.6}
{"bond": "C-H", "radicals_formed": "CC#CCN(C)C=[C]c1ccc(C)cc1 + hydrogen atom ([H])", "bond_dissociation_enthalpy_kj_per_mol": 440.3}
{"bond": "C-H", "radicals_formed": "CC#CCN(C)C=Cc1[c]cc(C)cc1 + hydrogen atom ([H])", "bond_dissociation_enthalpy_kj_per_mol": 466.4}
{"bond": "C-H", "radicals_formed": "[CH2]c1ccc(C=CN(C)CC#CC)cc1 + hydrogen atom ([H])", "bond_dissociation_enthalpy_kj_per_mol": 366.1}